Computed reaction energies (isolated molecules, 298.15 K, from a machine-learned potential, ±0.6 kcal/mol)

reaction: heat of reaction (kcal/mol); Gibbs energy of reaction (kcal/mol)
- CC1CCCC([N+](=O)[O-])O1 + 3 [H][H] -> CC1CCCC(N)O1 + 2 O: -108.5; -105.2
- CC1CCCC([N+](=O)[O-])O1 + ClCl -> CC1CCCC(Cl)([N+](=O)[O-])O1 + Cl: -27.2; -26.4